# Calculated bond dissociation enthalpies (gas phase, 298.15 K, some bonds left out, machine-learned potential, ±0.5 kcal/mol)

## CN(C)CC(N)CF

bond	radicals formed	bond dissociation enthalpy (kcal/mol)
C-F	[CH2]C(N)CN(C)C + [F]	113.1
N-H	CN(C)CC([NH])CF + [H]	100.7
C-H	CN(C)CC(N)[CH]F + [H]	100.6
C-H	[CH2]N(C)CC(N)CF + [H]	93.1
C-H	CN(C)[CH]C(N)CF + [H]	93.0
C-H	CN(C)C[C](N)CF + [H]	88.5
C-N	CN(C)C[CH]CF + [NH2]	87.7
C-C	CN(C)C[CH]N + [CH2]F	83.7
C-N	C[N]C + [CH2]C(N)CF	79.8
C-N	[CH3] + C[N]CC(N)CF	77.6
C-C	[CH2]N(C)C + N[CH]CF	73.8

## CN(C)CCN

bond	radicals formed	bond dissociation enthalpy (kcal/mol)
N-H	CN(C)CC[NH] + [H]	100.1
C-H	CN(C)[CH]CN + [H]	92.8
C-H	[CH2]N(C)CCN + [H]	92.6
C-H	CN(C)C[CH]N + [H]	90.4
C-N	[CH2]CN(C)C + [NH2]	86.1
C-N	C[N]C + [CH2]CN	80.3
C-N	[CH3] + C[N]CCN	77.6
C-C	[CH2]N(C)C + [CH2]N	74.7

## COC(=O)C(N)CC(F)F

bond	radicals formed	bond dissociation enthalpy (kcal/mol)
C-F	COC(=O)C(N)C[CH]F + [F]	121.8
C-H	COC(=O)C(N)[CH]C(F)F + [H]	103.2
C-H	COC(=O)C(N)C[C](F)F + [H]	102.5
N-H	COC(=O)C([NH])CC(F)F + [H]	101.7
C-O	C[O] + NC([C]=O)CC(F)F	100.3
C-H	[CH2]OC(=O)C(N)CC(F)F + [H]	99.8
C-C	[CH2]C(N)C(=O)OC + F[CH]F	96.8
C-C	CO[C]=O + N[CH]CC(F)F	86.4
C-N	COC(=O)[CH]CC(F)F + [NH2]	81.3
C-H	COC(=O)[C](N)CC(F)F + [H]	79.1
C-C	COC(=O)[CH]N + [CH2]C(F)F	73.5

## COC(=O)CC(N)CF

bond	radicals formed	bond dissociation enthalpy (kcal/mol)
C-F	[CH2]C(N)CC(=O)OC + [F]	113.7
N-H	COC(=O)CC([NH])CF + [H]	101.6
C-O	C[O] + NC(CF)C[C]=O	101.2
C-H	COC(=O)CC(N)[CH]F + [H]	100.7
C-H	[CH2]OC(=O)CC(N)CF + [H]	99.6
C-H	COC(=O)[CH]C(N)CF + [H]	95.6
C-C	CO[C]=O + [CH2]C(N)CF	94.9
C-H	COC(=O)C[C](N)CF + [H]	91.4
C-O	[CH3] + NC(CF)CC([O])=O	88.9
C-N	COC(=O)C[CH]CF + [NH2]	88.5
C-C	COC(=O)C[CH]N + [CH2]F	85.5
C-C	[CH2]C(=O)OC + N[CH]CF	79.3

## COC(=O)CC(N)O

bond	radicals formed	bond dissociation enthalpy (kcal/mol)
O-H	COC(=O)CC(N)[O] + [H]	107.9
N-H	COC(=O)CC([NH])O + [H]	102.8
C-O	C[O] + NC(O)C[C]=O	101.7
C-H	[CH2]OC(=O)CC(N)O + [H]	99.6
C-H	COC(=O)[CH]C(N)O + [H]	96.9
C-C	CO[C]=O + [CH2]C(N)O	96.8
C-O	COC(=O)C[CH]N + [OH]	95.2
C-H	COC(=O)C[C](N)O + [H]	94.0
C-O	[CH3] + NC(O)CC([O])=O	89.6
C-N	COC(=O)C[CH]O + [NH2]	88.5
C-C	[CH2]C(=O)OC + N[CH]O	85.5

## COC(C)N

bond	radicals formed	bond dissociation enthalpy (kcal/mol)
C-H	[CH2]C(N)OC + [H]	102.5
N-H	COC(C)[NH] + [H]	101.8
C-H	[CH2]OC(C)N + [H]	95.1
C-H	CO[C](C)N + [H]	94.2
C-N	C[CH]OC + [NH2]	87.4
C-C	CO[CH]N + [CH3]	86.6
C-O	C[O] + C[CH]N	84.8
C-O	[CH3] + CC(N)[O]	83.4

## COCC(N)CC(=O)OC

bond	radicals formed	bond dissociation enthalpy (kcal/mol)
N-H	COCC([NH])CC(=O)OC + [H]	102.4
C-O	COCC(N)C[C]=O + C[O]	100.9
C-H	[CH2]OC(=O)CC(N)COC + [H]	100.4
C-H	[CH2]OCC(N)CC(=O)OC + [H]	96.5
C-H	CO[CH]C(N)CC(=O)OC + [H]	96.5
C-H	COCC(N)[CH]C(=O)OC + [H]	95.3
C-C	[CH2]C(N)COC + CO[C]=O	95.2
C-H	COC[C](N)CC(=O)OC + [H]	92.9
C-N	COC[CH]CC(=O)OC + [NH2]	89.0
C-O	COCC(N)CC([O])=O + [CH3]	88.6
C-O	C[O] + [CH2]C(N)CC(=O)OC	87.2
C-O	[CH3] + COC(=O)CC(N)C[O]	84.3
C-C	[CH2]OC + COC(=O)C[CH]N	80.8
C-C	COC[CH]N + [CH2]C(=O)OC	80.7

## COCC(N)CC(C)=O

bond	radicals formed	bond dissociation enthalpy (kcal/mol)
N-H	COCC([NH])CC(C)=O + [H]	100.8
C-H	[CH2]C(=O)CC(N)COC + [H]	96.4
C-H	[CH2]OCC(N)CC(C)=O + [H]	96.3
C-H	CO[CH]C(N)CC(C)=O + [H]	96.3
C-H	COCC(N)[CH]C(C)=O + [H]	93.3
C-H	COC[C](N)CC(C)=O + [H]	91.4
C-N	COC[CH]CC(C)=O + [NH2]	88.6
C-O	C[O] + [CH2]C(N)CC(C)=O	86.5
C-C	COCC(N)C[C]=O + [CH3]	84.6
C-C	[CH2]C(N)COC + C[C]=O	84.5
C-O	[CH3] + CC(=O)CC(N)C[O]	83.6
C-C	[CH2]OC + CC(=O)C[CH]N	80.1
C-C	COC[CH]N + [CH2]C(C)=O	78.2